## Electron affinities of radicals, computed (gas phase, 298.15 K, ±0.5 kcal/mol)

| radical | anion | electron affinity (kcal/mol) |
| --- | --- | --- |
| C[N]c1ccco1 | C[N-]c1ccco1 | 28.7 |
| [CH2]S(=O)(=O)C=C[N+](=O)[O-] | [CH2-]S(=O)(=O)C=C[N+](=O)[O-] | 73.3 |
| CC(C[S])CC#N | CC(C[S-])CC#N | 58.0 |
| CC([CH]C#N)CS | CC([CH-]C#N)CS | 39.0 |
| CCOC1=C[N]C=C1 | CCOc1cc[n-]c1 | 43.0 |
| [CH2]C(=O)N=CB(O)O | [CH2-]C(=O)N=CB(O)O | 62.5 |
| CC(=O)N=CB([O])O | CC(=O)N=CB([O-])O | 84.9 |